Distorted molecules: computed positions (Å) and forces (kcal/mol/Å, ±0.2); atoms in the order of the SMILES, hydrogens last

**OCC[C@@H](O)[C@H](O)[SiH3]**

Energy above the relaxed shape: 5.2 kcal/mol

atom x y z Fx Fy Fz
O1 -0.805 0.355 2.781 11.8 10.8 28.8
C2 -0.638 1.323 1.726 -3.9 14.6 35.7
C3 -0.816 0.646 0.433 9.5 -17.9 -21.1
C4 0.213 -0.456 0.184 -3.1 -9.9 12.6
O5 -0.049 -1.592 1.023 3.0 -7.9 -22.7
C6 0.200 -0.977 -1.245 12.1 3.0 6.2
O7 1.004 -2.148 -1.355 12.5 30.2 -44.9
Si8 0.881 0.206 -2.533 -2.6 23.1 20.5
H9 -0.605 0.755 3.668 -6.8 -11.0 -36.6
H10 0.345 1.788 1.762 4.9 -0.6 4.4
H11 -1.383 2.106 1.896 1.1 0.9 -6.9
H12 -1.812 0.226 0.369 -5.3 -3.7 -3.6
H13 -0.681 1.366 -0.359 -4.9 10.2 -5.2
H14 1.228 -0.119 0.407 2.1 7.4 1.7
H15 -0.241 -1.282 1.902 -2.2 8.3 11.3
H16 -0.812 -1.233 -1.472 -23.3 -4.0 -6.4
H17 0.844 -2.614 -0.579 -8.3 -34.3 49.6
H18 2.241 0.644 -2.148 -1.8 -0.4 0.6
H19 -0.005 1.411 -2.628 4.9 -5.4 0.4
H20 0.923 -0.421 -3.800 0.4 -13.5 -24.4

**CSN[C@@H](C(=O)O)c1ccc([N+](=O)[O-])cc1**

Energy above the relaxed shape: 6.8 kcal/mol

atom x y z Fx Fy Fz
C1 -2.448 1.864 -0.939 -0.2 0.8 -0.2
S2 -1.783 2.576 0.571 -0.2 0.2 -0.2
N3 -1.532 1.171 1.494 0.2 -0.1 0.1
C4 -0.144 0.784 1.670 -1.2 -0.3 0.2
C5 -0.049 -0.085 2.912 -1.6 -0.9 1.7
O6 -0.954 -0.284 3.680 1.5 0.5 -1.3
O7 1.186 -0.579 3.076 0.3 0.3 -0.2
C8 0.373 0.061 0.447 0.8 -4.9 -5.5
C9 -0.319 -1.051 -0.035 -2.3 -29.5 -28.9
C10 0.087 -1.791 -1.193 77.1 131.4 61.0
C11 1.269 -1.255 -1.799 -31.1 -26.9 3.0
N12 1.742 -1.955 -3.001 4.9 3.4 -1.7
O13 2.737 -1.514 -3.558 0.7 -0.5 -0.9
O14 1.112 -2.933 -3.371 -0.5 -1.0 -0.4
C15 1.973 -0.153 -1.348 -5.4 -2.5 2.6
C16 1.513 0.504 -0.212 0.5 0.4 -0.3
H17 -2.652 2.703 -1.605 0.0 -0.4 0.5
H18 -3.372 1.332 -0.732 -0.1 -0.1 0.0
H19 -1.724 1.202 -1.406 0.3 -0.3 -0.3
H20 -2.028 1.193 2.374 0.2 0.0 0.0
H21 0.510 1.644 1.859 0.1 -0.2 -0.4
H22 1.177 -1.091 3.895 -0.2 0.0 0.0
H23 -1.220 -1.375 0.467 -1.0 1.9 3.1
H24 -0.388 -2.585 -1.554 -42.5 -70.4 -31.5
H25 2.851 0.177 -1.881 -0.5 -0.9 -0.5
H26 2.042 1.372 0.156 0.2 0.0 0.0

**C=C(C)CCCF**

Energy above the relaxed shape: 7.9 kcal/mol

atom x y z Fx Fy Fz
C1 0.064 -2.023 -0.361 28.0 8.6 -19.7
C2 0.035 -0.976 0.470 -75.0 -39.0 13.1
C3 -1.127 -0.894 1.470 28.2 23.6 31.2
C4 0.945 0.125 0.452 75.4 27.0 -47.6
C5 0.421 1.454 -0.088 -22.6 17.7 8.4
C6 -0.036 1.393 -1.531 -11.7 -9.1 -2.3
F7 1.057 1.114 -2.362 -7.8 2.0 5.1
H8 -0.669 -2.823 -0.369 3.4 4.8 2.7
H9 0.885 -2.037 -1.107 -15.4 -7.1 10.7
H10 -1.748 0.020 1.359 7.3 -13.1 -5.1
H11 -1.753 -1.774 1.452 -2.9 -2.9 -1.6
H12 -0.681 -0.784 2.520 -14.2 -6.6 -28.4
H13 1.845 -0.130 -0.214 -26.6 4.1 19.5
H14 1.378 0.305 1.409 4.0 2.5 21.9
H15 1.165 2.264 0.006 -1.9 -11.9 0.2
H16 -0.451 1.797 0.525 11.5 -5.6 -11.2
H17 -0.789 0.579 -1.676 14.5 13.9 0.9
H18 -0.473 2.352 -1.855 5.8 -8.9 2.0

**C#C/C=N/C(=O)CC(F)F**

Energy above the relaxed shape: 47.6 kcal/mol

atom x y z Fx Fy Fz
C1 -1.676 2.567 -3.078 4.1 9.3 -10.9
C2 -0.955 1.914 -2.356 -6.0 19.3 4.6
C3 -0.046 1.292 -1.468 -5.3 -82.6 40.6
N4 -0.382 0.835 -0.254 -17.6 72.7 -79.8
C5 0.598 0.159 0.435 -312.0 -105.6 11.7
O6 1.654 0.411 0.514 294.3 61.0 24.1
C7 -0.268 -0.945 1.359 15.1 91.8 -43.8
C8 0.753 -1.820 1.834 57.6 -6.1 82.6
F9 1.238 -2.624 0.954 18.8 -49.1 -86.8
F10 0.207 -2.654 2.740 -11.0 -11.6 37.4
H11 -2.170 3.221 -3.789 3.5 -14.7 13.3
H12 0.832 0.768 -1.916 -4.9 26.2 2.5
H13 -1.125 -1.378 0.822 15.0 -0.2 4.7
H14 -0.625 -0.215 2.114 1.4 -19.8 -2.0
H15 1.758 -1.403 2.245 -52.9 9.5 1.6

**C(/C=C\C1CC1)=C/C=C/c1cccs1**

Energy above the relaxed shape: 46.9 kcal/mol

atom x y z Fx Fy Fz
C1 -1.619 0.979 2.484 6.3 -48.2 8.4
C2 -1.843 -0.550 2.566 -115.6 194.6 38.1
C3 -1.014 -1.396 2.268 183.2 -185.6 -64.3
C4 0.520 -1.309 1.806 -73.3 93.1 27.1
C5 1.384 -2.465 2.068 38.3 39.7 -8.6
C6 0.982 -2.145 0.668 -24.3 -16.7 10.6
C7 -1.055 1.656 1.491 2.7 26.7 -52.6
C8 -0.750 1.106 0.115 -32.6 -20.1 109.9
C9 -0.175 1.794 -0.800 27.1 12.9 -88.3
C10 0.140 1.256 -2.165 25.8 102.3 36.9
C11 0.719 2.049 -3.181 -31.5 4.4 23.9
C12 0.866 1.292 -4.335 8.7 -20.2 -2.2
C13 0.563 -0.022 -4.201 -19.5 26.8 71.8
S14 0.002 -0.310 -2.565 -3.5 -52.9 -34.7
H15 -1.829 1.551 3.354 -9.4 3.7 17.5
H16 -2.813 -0.790 2.955 -7.7 -7.8 1.2
H17 -1.269 -2.489 2.345 0.4 23.9 1.0
H18 0.881 -0.165 1.898 -9.0 -69.6 -5.0
H19 1.051 -3.289 2.594 -21.7 -35.6 14.4
H20 2.364 -2.164 2.343 18.6 -1.4 4.2
H21 0.260 -2.833 0.282 -7.7 -2.1 -9.9
H22 1.626 -1.709 -0.037 21.2 6.0 -13.7
H23 -0.945 2.773 1.602 0.3 -29.7 -2.4
H24 -0.967 0.075 0.015 -6.2 -20.1 -7.3
H25 0.027 2.818 -0.616 8.5 19.8 -2.7
H26 0.858 3.143 -3.161 -1.0 -19.0 7.4
H27 1.284 1.622 -5.223 14.6 20.1 -35.4
H28 0.684 -0.847 -4.774 7.4 -45.0 -45.4

**O=C(O)C[C@@H]1O[C@H]1Cl**

Energy above the relaxed shape: 184.9 kcal/mol

atom x y z Fx Fy Fz
O1 -0.696 -0.449 -2.275 -34.6 -33.9 153.3
C2 -1.307 -0.572 -0.950 75.2 82.3 -289.3
O3 -2.558 -0.864 -1.173 34.6 127.2 428.2
C4 -0.678 0.316 0.050 152.1 -463.8 -9.9
C5 0.778 0.337 0.067 13.7 139.9 -78.8
O6 1.542 -0.639 0.514 29.8 -322.6 -170.3
C7 1.656 0.237 1.282 25.3 256.7 114.1
Cl8 3.262 1.280 1.236 -31.1 -23.2 6.6
H9 -2.708 -1.154 -1.892 -52.9 -136.4 -354.2
H10 -1.074 1.024 0.251 -205.4 363.0 89.9
H11 -0.907 -0.469 0.861 3.5 35.4 14.0
H12 1.192 0.937 -0.846 -7.7 -29.3 43.6
H13 1.244 0.157 2.225 -2.5 4.6 52.9